Deprotonation enthalpies of CC(=O)NN1CCC(C2CC2)CC1 (computed, isolated molecules, 298.15 K, from a machine-learned potential, ±0.6 kcal/mol):

ion formed: atom, deprotonation enthalpy (kcal/mol)
- CC(=O)[N-]N1CCC(C2CC2)CC1: N, 355.1
- [CH2-]C(=O)NN1CCC(C2CC2)CC1: C, 373.5